## Conformers of C(#C[C@@H]1CCC[C@@H]2CCCCC[C@@H]21)c1ncncn1 (calculated, isolated molecules, atoms numbered as in the SMILES, hydrogens last, ±0.1 kcal/mol)

conformer  shape                                                       relative energy (kcal/mol)
1          C2 on C3 equatorial; C8 on C7 equatorial; C12 on C13 axial  0.00
2          C2 on C3 equatorial; C8 on C7 equatorial; C12 on C13 axial  0.04
3          C2 on C3 axial; C8 on C7 axial; C12 on C13 equatorial       1.21
4          C2 on C3 equatorial; C8 on C7 equatorial; C12 on C13 axial  1.80
5          differs in other angles                                     5.86